Heats of reaction (calculated, isolated molecules, 298.15 K, machine-learned potential, ±0.6 kcal/mol):

reaction	type	heat of reaction (kcal/mol)
CC#CC=C=CSC + O = CC#CCC(O)=CSC	addition of water to the C=C bond	-27.4
CC#CC=C=CSC + C=CC=C = CC#CC=C1CC=CCC1SC	Diels-Alder reaction with 1,3-butadiene	-54.3
CC#CC=C=CSC + Cl = CC#CC=C(Cl)CSC	addition of hydrogen chloride to the C=C bond	-26.8
CC#CC=C=CSC + BrBr = CC#CC=C(Br)C(Br)SC	addition of bromine to the C=C bond	-37.0
CC#CC=C=CSC + ClCl = CC#CC=C=CSCCl + Cl	chlorination of a saturated carbon	-25.9
CC#CC=C=CSC + Br = CC#CC(Br)C=CSC	addition of hydrogen bromide to the C=C bond	-23.4
CC#CC=C=CSC + ClCl = CSC=C=CC#CCCl + Cl	chlorination of a saturated carbon	-24.0
CC#CC=C=CSC + Cl = CC#CCC(Cl)=CSC	addition of hydrogen chloride to the C=C bond	-24.8
NC1CCN(CO)CC1 = NC1CCN(C=O)CC1 + [H][H]	loss of hydrogen from the alcohol	1.2
NC1CCN(CO)CC1 + ClCl = NC1CCN(CO)CC1Cl + Cl	chlorination of a saturated carbon	-32.3
NC1CCN(CO)CC1 + ClCl = NC1CCN(CO)C(Cl)C1 + Cl	chlorination of a saturated carbon	-31.4
NC=CC=CC=O + C=CC=C = NC1CC=CCC1C=CC=O	Diels-Alder reaction with 1,3-butadiene	-29.6
NC=CC=CC=O + Br = NC=CCC(Br)C=O	addition of hydrogen bromide to the C=C bond	-5.8
NC=CC=CC=O + O = NC=CC=CC(O)O	hydration of the carbonyl group	-0.7
NC=CC=CC=O + C#N = N#CC(O)C=CC=CN	addition of hydrogen cyanide to the carbonyl group	-8.0
NC=CC=CC=O + [H][H] = NCCC=CC=O	hydrogenation of the C=C bond	-16.9
NC=CC=CC=O + C = C=CC=CN + CC=O	exchange of groups with methane	9.7
NC=CC=CC=O + [H][H] = NC=CC=CCO	hydrogenation of the C=O bond	-11.3
Clc1ccccn1 + O[N+](=O)[O-] = O=[N+]([O-])c1ccc(Cl)nc1 + O	nitration of the aromatic ring with nitric acid	-27.2
Clc1ccccn1 + ClCl = Clc1ccc(Cl)nc1 + Cl	chlorination of the aromatic ring	-27.7
Clc1ccccn1 + ClCl = Clc1cccc(Cl)n1 + Cl	chlorination of the aromatic ring	-29.8
Clc1ccccn1 + O[N+](=O)[O-] = O=[N+]([O-])c1cccnc1Cl + O	nitration of the aromatic ring with nitric acid	-21.5